Deprotonation enthalpies of CC(=O)Nc1coc(Cc2ccccc2)n1 (computed, gas phase, 298.15 K, from a machine-learned potential, ±0.6 kcal/mol):

ion formed	atom	deprotonation enthalpy (kcal/mol)
CC(=O)[N-]c1coc(Cc2ccccc2)n1	N	347.5
[CH2-]C(=O)Nc1coc(Cc2ccccc2)n1	C	367.9